# Dissociation curves, computed (gas phase, molecules kept rigid in the shapes that they have in contact, zero with the same shapes far apart, machine-learned potential, ±0.4 kJ/mol)

## On1cccc1 and fluoromethane, CF, H···F

distance (Å): energy (kJ/mol)
1.50: -8.2
1.70: -29.0
1.90: -33.3
2.10: -31.1
2.30: -26.8
2.60: -20.3
2.90: -15.1
3.40: -9.2
3.90: -5.9
4.90: -2.6
5.90: -1.3
7.90: -0.5

## fluorobenzene, Fc1ccccc1 and hydroxylamine, NO, F···H

1.62: -3.6
1.82: -15.4
2.02: -17.9
2.22: -16.7
2.42: -14.2
2.72: -10.5
3.02: -7.5
3.52: -4.2
4.02: -2.5
5.02: -0.9
6.02: -0.4
8.02: -0.1

## C=C(C)P(C)C and acetylene, C#C, P···H

2.46: -6.3
2.66: -10.4
2.86: -11.4
3.06: -10.9
3.26: -9.7
3.56: -7.7
3.86: -5.9
4.36: -3.8
4.86: -2.5
5.86: -1.1
6.86: -0.5
8.86: -0.2

## C=C=CC(=O)O and acetamide, CC(N)=O, O···H

1.63: -12.3
1.83: -25.1
2.03: -27.9
2.23: -26.4
2.43: -23.3
2.73: -18.2
3.03: -13.9
3.53: -8.8
4.03: -5.7
5.03: -2.8
6.03: -1.6
8.03: -0.7

## CS/C=C/CN and methanethiol, CS, C···S

3.08: -14.8
3.28: -21.1
3.48: -22.7
3.68: -21.7
3.88: -19.5
4.18: -15.6
4.48: -12.0
4.98: -7.2
5.48: -4.2
6.48: -1.5
7.48: -0.6
9.48: -0.1

## acetaldehyde, CC=O and ethane, CC, C···C

3.11: -2.5
3.31: -6.4
3.51: -7.3
3.71: -6.8
3.91: -5.8
4.21: -4.3
4.51: -3.1
5.01: -1.7
5.51: -0.9
6.51: -0.4
7.51: -0.2
9.51: 0.0